Geometry and vibrations of CC(=O)Nc1c[nH]c([C@H](O)O[C@@H]2CSc3cccnc3C2)c1, C15H17N3O3S (computed, gas phase, Å, at the energy minimum)

39
C15H17N3O3S
H -1.712 0.582 -3.679
S 2.670 -0.352 3.832
C 3.696 -1.437 2.903
C -1.641 0.560 -0.421
H -6.187 1.820 -5.140
H 4.937 -1.822 4.614
N -4.227 1.711 -2.630
C -4.416 1.842 -3.973
H -6.428 2.578 -3.553
C 5.294 -3.177 1.545
C 4.757 -2.050 3.572
O -3.579 1.503 -4.790
C -0.929 0.222 0.847
C 5.567 -2.936 2.887
H 2.439 1.211 2.013
O 0.437 0.140 0.522
H 1.998 -1.935 0.069
H -0.163 -0.048 -1.759
C 2.388 -1.153 0.719
H -1.251 -0.736 1.263
H 6.396 -3.427 3.376
C 1.788 0.490 2.507
N -1.099 0.291 -1.639
H 0.664 -1.267 2.018
H 2.818 -0.388 0.066
O -1.211 1.156 1.854
C -3.074 1.193 -2.027
H -5.539 3.424 -4.831
N 4.286 -2.602 0.895
H -4.964 2.009 -2.019
C -5.734 2.453 -4.381
C -1.953 0.679 -2.639
C 1.256 -0.509 1.493
C 3.491 -1.750 1.553
H -1.195 2.027 1.445
C -2.882 1.120 -0.620
H -3.572 1.421 0.150
H 0.969 1.018 2.987
H 5.905 -3.860 0.970

Vibrational wavenumbers, cm⁻¹: 15, 24, 34, 42, 48, 55, 97, 99, 110, 133, 152, 180, 200, 231, 253, 287, 338, 346, 353, 368, 377, 404, 432, 440, 454, 462, 504, 521, 529, 545, 584, 595, 622, 637, 650, 672, 701, 736, 769, 786, 791, 800, 806, 836, 863, 872, 922, 953, 960, 984, 992, 996, 1026, 1035, 1045, 1058, 1064, 1078, 1100, 1115, 1130, 1144, 1152, 1160, 1184, 1220, 1247, 1251, 1264, 1274, 1275, 1281, 1292, 1324, 1336, 1373, 1388, 1403, 1422, 1423, 1448, 1462, 1475, 1477, 1479, 1492, 1494, 1499, 1541, 1594, 1604, 1620, 1642, 1746, 3020, 3034, 3036, 3057, 3062, 3103, 3138, 3145, 3150, 3178, 3184, 3212, 3246, 3316, 3662, 3680, 3796
Zero-point energy: 815 kJ/mol
Entropy at 298.15 K (vibrations below 60 cm^-1 counted as 60): 625.5 J/(mol K)
Rotational constants (GHz): 0.845, 0.084, 0.077